Electron affinities of radicals, calculated (gas phase, 298.15 K, machine-learned potential, ±0.02 eV)

radical: anion, electron affinity (eV)
- [O]N=CC1CCC2CC12: [O-]N=CC1CCC2CC12, 1.533